Calculated positions (Å) and forces (kcal/mol/Å, ±0.2), distorted molecules. Atoms in the order of the SMILES, hydrogens last

O=CC[C@@H](CF)Cc1ccc(F)cc1

Energy above the relaxed shape: 3.8 kcal/mol

atom,x (Å),y (Å),z (Å),Fx (kcal/mol/Å),Fy (kcal/mol/Å),Fz (kcal/mol/Å)
O1,-1.070,1.727,-2.786,-0.5,0.7,0.3
C2,-0.397,0.930,-3.393,0.7,-1.0,-0.4
C3,0.124,-0.357,-2.815,0.0,0.5,0.2
C4,-0.151,-0.514,-1.327,0.3,-0.4,-0.1
C5,-0.007,-1.955,-0.897,-0.2,-0.5,-0.3
F6,1.293,-2.397,-1.142,0.0,0.2,0.1
C7,0.756,0.409,-0.502,0.3,0.6,0.3
C8,0.343,0.486,0.942,-1.3,1.1,-2.9
C9,1.029,-0.211,1.935,-0.3,0.4,0.5
C10,0.618,-0.161,3.264,0.0,-0.1,0.2
C11,-0.493,0.595,3.581,0.6,-0.4,0.3
F12,-0.898,0.652,4.862,0.0,0.0,-0.4
C13,-1.203,1.301,2.626,-1.6,1.7,-2.4
C14,-0.775,1.239,1.305,-29.7,29.9,-40.2
H15,-0.137,1.113,-4.451,-0.1,0.0,0.1
H16,1.195,-0.423,-3.032,-0.2,-0.1,0.0
H17,-0.337,-1.164,-3.395,0.0,-0.1,0.0
H18,-1.191,-0.231,-1.139,0.1,0.0,0.0
H19,-0.194,-2.073,0.169,0.0,0.1,0.1
H20,-0.678,-2.606,-1.459,0.0,0.1,0.0
H21,1.784,0.050,-0.579,0.0,-0.1,0.0
H22,0.722,1.408,-0.937,-0.1,-0.2,0.0
H23,1.898,-0.799,1.670,0.0,0.0,-0.2
H24,1.144,-0.693,4.043,0.1,-0.1,0.0
H25,-2.063,1.885,2.919,0.1,-0.1,0.2
H26,-1.368,1.843,0.467,31.9,-32.4,44.6

C#CC[C@@H](C=C)C[C@H](C)C=C

Energy above the relaxed shape: 21.5 kcal/mol

atom,x (Å),y (Å),z (Å),Fx (kcal/mol/Å),Fy (kcal/mol/Å),Fz (kcal/mol/Å)
C1,3.282,-0.361,-0.054,4.1,0.9,3.5
C2,2.279,-0.051,-0.647,27.0,-29.4,7.7
C3,1.098,0.122,-1.396,-38.5,155.7,43.2
C4,-0.163,-0.539,-0.999,-9.4,-40.6,-2.6
C5,-0.121,-1.914,-1.600,-16.2,-12.5,3.3
C6,0.877,-2.454,-2.298,0.2,-1.6,-0.3
C7,-0.389,-0.650,0.512,3.0,1.8,0.1
C8,-0.568,0.685,1.240,0.2,0.4,-0.3
C9,-0.772,0.433,2.733,0.2,0.5,0.4
C10,-1.724,1.454,0.677,-0.2,-0.5,0.3
C11,-1.650,2.682,0.165,1.0,0.3,0.0
H12,4.169,-0.636,0.462,-0.6,2.6,0.6
H13,1.227,0.294,-2.423,7.8,-12.2,-34.0
H14,0.823,1.368,-1.104,16.4,-66.1,-16.8
H15,-1.031,-0.024,-1.424,5.9,3.5,-1.7
H16,-1.009,-2.514,-1.418,0.4,-2.1,-1.2
H17,0.800,-3.462,-2.680,-0.2,0.6,0.5
H18,1.797,-1.923,-2.495,0.1,-0.8,-0.6
H19,-1.279,-1.264,0.685,0.0,0.3,-1.1
H20,0.454,-1.186,0.955,-0.3,0.0,0.1
H21,0.339,1.283,1.115,0.2,0.0,-0.4
H22,0.069,-0.123,3.147,0.0,-0.1,0.0
H23,-1.678,-0.151,2.903,-0.2,-0.1,0.0
H24,-0.868,1.372,3.278,0.1,-0.4,-0.3
H25,-2.687,0.951,0.711,-0.1,0.0,0.0
H26,-2.524,3.190,-0.216,-0.5,0.2,-0.2
H27,-0.707,3.213,0.122,-0.2,-0.1,-0.1